Conformers (calculated, isolated molecules, atoms numbered as in the SMILES, hydrogens last, from a machine-learned potential, ±0.4 kJ/mol):

C1NC[C@H]2C[C@@H]3OCN[C@H]3C[C@H]2N1

conformer	shape	relative energy (kJ/mol)
1	C5 on C4 equatorial; C11 on C12 axial; C3 on C4 axial; O7 on C6 equatorial; N9 on C10 equatorial; N13 on C12 equatorial	0.00
2	C5 on C4 equatorial; C11 on C12 axial; C3 on C4 axial; O7 on C6 equatorial; N9 on C10 equatorial; N13 on C12 equatorial	6.44
3	differs in other angles	29.65

C=C[C@H](N/C=C/[Si](C)(C)C)[N+](=O)[O-]

conformer	shape	relative energy (kJ/mol)
1	C1-C2-C3-N4 -17°; C2-C3-N4-C5 175°; C3-N4-C5-C6 -11°; C5-C6-Si7-C8 -122°; C2-C3-N11-O12 94°	0.00
2	C1-C2-C3-N4 -132°; C2-C3-N4-C5 178°; C3-N4-C5-C6 -9°; C5-C6-Si7-C8 -120°; C2-C3-N11-O12 81°	1.16
3	C1-C2-C3-N4 -14°; C2-C3-N4-C5 168°; C3-N4-C5-C6 150°; C5-C6-Si7-C8 1°; C2-C3-N11-O12 98°	3.23
4	C1-C2-C3-N4 -4°; C2-C3-N4-C5 96°; C3-N4-C5-C6 -19°; C5-C6-Si7-C8 -121°; C2-C3-N11-O12 118°	11.56

C=C[C@H](N/C=C\[Si](C)(C)C)[N+](=O)[O-]

conformer	shape	relative energy (kJ/mol)
1	C1-C2-C3-N4 -13°; C2-C3-N4-C5 170°; C3-N4-C5-C6 139°; C5-C6-Si7-C8 15°; C2-C3-N11-O12 -81°	0.00
2	C1-C2-C3-N4 -14°; C2-C3-N4-C5 167°; C3-N4-C5-C6 153°; C5-C6-Si7-C8 53°; C2-C3-N11-O12 99°	2.15
3	C1-C2-C3-N4 -133°; C2-C3-N4-C5 173°; C3-N4-C5-C6 148°; C5-C6-Si7-C8 -13°; C2-C3-N11-O12 -98°	3.68
4	C1-C2-C3-N4 -137°; C2-C3-N4-C5 175°; C3-N4-C5-C6 138°; C5-C6-Si7-C8 14°; C2-C3-N11-O12 -96°	3.74
5	C1-C2-C3-N4 -17°; C2-C3-N4-C5 170°; C3-N4-C5-C6 -44°; C5-C6-Si7-C8 -153°; C2-C3-N11-O12 -75°	11.19

C[C@]12CCCN[C@]1(COc1ccoc1)C[C@@H]2OC(F)(F)F

conformer	shape	relative energy (kJ/mol)
1	N6-C7-C8-O9 -64°; C7-C8-O9-C10 180°; C8-O9-C10-C11 180°; C15-C16-O17-C18 168°; C16-O17-C18-F19 175°; C1 on C2 axial; C16 on C2 equatorial; C8 on C7 axial; C15 on C7 equatorial	0.00
2	N6-C7-C8-O9 -62°; C7-C8-O9-C10 180°; C8-O9-C10-C11 -180°; C15-C16-O17-C18 85°; C16-O17-C18-F19 -178°; C1 on C2 axial; C16 on C2 equatorial; C8 on C7 axial; C15 on C7 equatorial	2.59
3	N6-C7-C8-O9 -62°; C7-C8-O9-C10 179°; C8-O9-C10-C11 1°; C15-C16-O17-C18 168°; C16-O17-C18-F19 55°; C1 on C2 axial; C16 on C2 equatorial; C8 on C7 axial; C15 on C7 equatorial	7.41
4	N6-C7-C8-O9 178°; C7-C8-O9-C10 177°; C8-O9-C10-C11 -179°; C15-C16-O17-C18 167°; C16-O17-C18-F19 56°; C1 on C2 axial; C16 on C2 equatorial; C8 on C7 axial; C15 on C7 equatorial	9.39
5	N6-C7-C8-O9 -62°; C7-C8-O9-C10 179°; C8-O9-C10-C11 -1°; C15-C16-O17-C18 84°; C16-O17-C18-F19 63°; C1 on C2 axial; C16 on C2 equatorial; C8 on C7 axial; C15 on C7 equatorial	10.07